Conformers, calculated (gas phase, atoms numbered as in the SMILES, hydrogens last, from a machine-learned potential, ±0.4 kJ/mol)

CC(C)/C=N/OC(=O)CN(C)C

| conformer | shape | energy above the lowest (kJ/mol) |
| --- | --- | --- |
| 1 | C1-C2-C4-N5 2°; C4-N5-O6-C7 -179°; N5-O6-C7-O8 180°; O6-C7-C9-N10 180°; C7-C9-N10-C11 66° | 0.00 |
| 2 | C1-C2-C4-N5 121°; C4-N5-O6-C7 170°; N5-O6-C7-O8 -5°; O6-C7-C9-N10 174°; C7-C9-N10-C11 66° | 0.51 |
| 3 | C1-C2-C4-N5 -119°; C4-N5-O6-C7 180°; N5-O6-C7-O8 179°; O6-C7-C9-N10 178°; C7-C9-N10-C11 -166° | 2.83 |
| 4 | C1-C2-C4-N5 -118°; C4-N5-O6-C7 179°; N5-O6-C7-O8 0°; O6-C7-C9-N10 -179°; C7-C9-N10-C11 -168° | 3.10 |

CC(C)/C=N\OC(=O)CN(C)C

| conformer | shape | energy above the lowest (kJ/mol) |
| --- | --- | --- |
| 1 | C1-C2-C4-N5 -156°; C4-N5-O6-C7 179°; N5-O6-C7-O8 180°; O6-C7-C9-N10 180°; C7-C9-N10-C11 -66° | 0.00 |
| 2 | C1-C2-C4-N5 156°; C4-N5-O6-C7 -180°; N5-O6-C7-O8 178°; O6-C7-C9-N10 178°; C7-C9-N10-C11 -166° | 3.06 |
| 3 | C1-C2-C4-N5 116°; C4-N5-O6-C7 179°; N5-O6-C7-O8 -179°; O6-C7-C9-N10 -178°; C7-C9-N10-C11 -72° | 4.17 |
| 4 | C1-C2-C4-N5 155°; C4-N5-O6-C7 175°; N5-O6-C7-O8 -1°; O6-C7-C9-N10 100°; C7-C9-N10-C11 66° | 4.99 |

O=[N+]([O-])C[SiH2]B(O)O

| conformer | shape | energy above the lowest (kJ/mol) |
| --- | --- | --- |
| 1 | O1-N2-C4-Si5 66°; N2-C4-Si5-B6 -72°; C4-Si5-B6-O7 -152°; Si5-B6-O7-H13 1°; Si5-B6-O8-H14 3°; hydrogen bond O8-H···O1 1.92 Å | 0.00 |
| 2 | O1-N2-C4-Si5 99°; N2-C4-Si5-B6 45°; C4-Si5-B6-O7 86°; Si5-B6-O7-H13 0°; Si5-B6-O8-H14 177° | 9.42 |
| 3 | O1-N2-C4-Si5 125°; N2-C4-Si5-B6 65°; C4-Si5-B6-O7 -127°; Si5-B6-O7-H13 177°; Si5-B6-O8-H14 -177° | 14.22 |
| 4 | O1-N2-C4-Si5 90°; N2-C4-Si5-B6 178°; C4-Si5-B6-O7 95°; Si5-B6-O7-H13 3°; Si5-B6-O8-H14 -4° | 19.08 |